Computed isomers of C6H10F3NO2 (isolated molecules, 298.15 K, machine-learned potential, ±2 kJ/mol)

isomer: enthalpy above the lowest of these (kJ/mol)
CC(=O)CC[C@@H](N)OC(F)(F)F: 0.0
CCCOC(=O)[C@@H](N)C(F)(F)F: 6.8
C[C@@H]1C[C@H](O)[C@@H](OC(F)(F)F)N1: 29.9
COCN(C)C(=O)CC(F)(F)F: 62.1
COCCC(=N)OCC(F)(F)F: 109.8
CN(C)C[C@@H](C=O)OC(F)(F)F: 129.7
COC/C(=N\CC(F)(F)F)OC: 145.5
NC[C@@H](COC(F)(F)F)[C@@H]1CO1: 164.3